Isomers of C7H9F3O2S2 (computed, isolated molecules, 298.15 K, ±0.03 eV)

| isomer | ΔH relative to the lowest isomer listed (eV) |
| --- | --- |
| C=C[C@@H](S/C=C/C(F)(F)F)S(C)(=O)=O | 1.186 |
| FC(F)(F)O[C@@H]1CO[C@@H]2CSCS[C@H]21 | 0.000 |